Calculated positions (Å) and forces (eV/Å, ±0.009), a distorted molecule. Atoms in the order of the SMILES, hydrogens last

CN(C)[C@@H]1NC(=O)[C@H]1CCl:

Energy above the relaxed shape: 1.06 eV

21
positions, forces
C -1.19 -1.92 -0.07 -0.39 0.92 -2.93
N -0.82 -0.89 0.83 -1.96 1.37 0.81
C -1.84 0.14 0.95 -2.83 -1.57 0.05
C 0.37 -0.30 0.49 5.28 0.58 0.13
N 1.00 0.64 1.54 -1.89 0.54 -5.88
C 1.21 1.70 0.59 -1.24 -3.44 0.72
O 1.65 2.78 0.70 0.91 1.91 0.05
C 0.64 0.83 -0.61 1.74 -0.59 2.03
C 1.69 0.60 -1.73 -1.33 -2.77 2.89
Cl 1.02 -0.63 -2.85 0.38 0.52 -0.07
H -2.10 -2.40 0.20 -0.24 -0.54 0.58
H -1.40 -1.50 -1.13 0.27 -0.43 1.30
H -0.34 -2.56 -0.22 0.14 -0.79 0.20
H -2.19 0.57 -0.03 0.51 -0.36 0.65
H -2.79 -0.35 1.41 1.49 0.79 -0.71
H -1.53 0.91 1.61 0.33 0.58 0.37
H 1.11 -1.11 0.28 -0.46 0.30 0.12
H 1.23 0.45 2.45 0.76 -0.20 2.70
H -0.25 1.18 -1.00 -1.71 1.04 -0.95
H 2.60 0.17 -1.27 -0.31 0.25 -0.44
H 1.87 1.52 -2.15 0.55 1.89 -1.63